## Geometry (computed, gas phase, Å, at the energy minimum)

### O=[N+]([O-])[C@]1([C@@H](OB(O)O)c2ccccc2)CCC[C@H](C(F)F)C1, C14H18BF2NO5

41
O=[N+]([O-])[C@]1([C@@H](OB(O)O)c2ccccc2)CCC[C@H](C(F)F)C1
H -4.1323 -0.5636 1.9848
H 1.8031 1.0689 0.7827
H 0.9492 -5.3062 -0.9778
H 2.5301 -3.7432 0.1119
C 1.6835 1.6581 -0.1307
O -1.9850 -0.3849 0.9065
F 3.7096 0.7065 -0.8684
H 3.1077 2.4624 -1.5804
C 0.8856 0.8741 -1.1755
H -2.2497 1.8100 -0.0685
C 1.0037 2.9807 0.2111
O -0.6848 -0.4496 -2.8254
C -1.1091 -2.6432 -0.5749
C -0.2189 -1.7567 0.0299
H 1.5725 3.5034 0.9784
H 0.0110 0.0021 1.1891
H -1.2757 2.5947 -1.3014
C -0.4301 2.7434 0.6679
H 1.7816 -1.4882 0.7657
C 1.5127 -3.4376 -0.0861
C -0.5646 0.6636 -0.7479
H -2.1288 -2.3345 -0.7597
C 3.0797 1.8924 -0.6502
C 1.0894 -2.1642 0.2790
N -1.3267 0.0790 -1.9318
O -1.1989 -0.1777 3.1309
C 0.6242 -4.3150 -0.6960
C -0.6869 -3.9162 -0.9364
H 1.3597 -0.0803 -1.3886
H -1.3814 -4.5963 -1.4088
H -1.5072 -0.1735 4.0378
C -1.2292 1.9912 -0.3909
H -0.4298 2.1867 1.6084
H -0.9200 3.6955 0.8708
O -2.5459 0.1487 -1.8993
F 3.8196 2.5638 0.2727
O -3.5080 -0.4453 2.7020
B -2.2268 -0.3434 2.2483
H 0.8781 1.4399 -2.1106
C -0.6579 -0.3638 0.4106
H 0.9968 3.6183 -0.6794

Rotational constants (GHz): 0.301, 0.221, 0.181

### NC[C@H]1Oc2c(ccc(NO)c2NO)C[C@H]1OC(=O)C1CCCC1, C16H23N3O5

47
NC[C@H]1Oc2c(ccc(NO)c2NO)C[C@H]1OC(=O)C1CCCC1
H 3.2699 -1.0002 -3.9524
C 1.9449 1.1536 0.4879
C -0.7916 1.7050 -2.0955
C -1.1163 3.2953 -0.3106
H 3.4898 -1.9440 -1.7503
H -1.4373 -2.5883 5.0605
H -0.4761 0.6342 -3.7382
H 0.3069 3.1847 1.2788
C 0.3367 1.2056 -1.4418
C 0.0022 2.7740 0.3244
O -2.9650 4.5451 -1.9391
C -2.1200 -1.5986 3.2179
H 1.7692 -2.3017 -1.8021
O 2.0030 -1.2622 2.4319
H 1.6851 -1.3598 -3.9741
O 1.1478 -1.1331 0.3561
H -0.4751 -1.2002 4.5515
H -2.8016 -2.4252 3.0051
H -1.9042 -1.2667 1.0463
C 2.2321 -0.2419 -1.5386
H 3.1560 -0.6338 0.3656
H -2.4880 3.1238 -3.2162
C 2.5308 -1.6027 -2.1440
C -1.3219 -1.2399 1.9639
C -0.1480 -2.2650 1.9392
O 0.9706 0.1707 -2.0669
C 1.1285 -1.5277 1.6462
C 2.2130 -0.2490 -0.0219
N -1.2262 1.1888 -3.3459
H -2.7130 -0.7632 3.5864
C -0.1476 -2.9429 3.3202
C -1.0422 -2.0620 4.1933
O -2.2552 0.1915 -3.1064
H 2.8393 1.7567 0.3102
H -3.0449 0.6171 -3.4494
H -0.5874 -3.9367 3.2316
H -3.8592 4.4997 -1.5938
H 0.8605 -3.0501 3.7133
C -1.5126 2.7572 -1.5301
H 1.7842 1.1322 1.5648
C 0.7521 1.7349 -0.2212
H -0.3009 -2.9830 1.1348
H 2.9939 0.4818 -1.8563
H -0.9262 -0.2263 2.0609
H -1.6675 4.1168 0.1178
N 2.5778 -1.6460 -3.5956
N -2.6662 3.1816 -2.2184

Rotational constants (GHz): 0.292, 0.172, 0.135

### NC[C@H]1Oc2c(ccc(NO)c2NO)C[C@@H]1OC(=O)C1CCCC1, C16H23N3O5

47
NC[C@H]1Oc2c(ccc(NO)c2NO)C[C@@H]1OC(=O)C1CCCC1
H -0.5441 -2.5392 -4.7883
C 0.1449 3.9631 1.5729
C -0.6124 5.1710 2.1279
H 0.7436 4.1902 0.6939
H 3.0026 -1.8781 1.7988
H 4.4046 -1.5836 -0.1330
H 2.5883 0.1550 0.4270
H -1.0911 2.8026 0.1909
H 0.0199 5.8138 2.7384
N 3.7127 -2.3214 -0.1106
C 0.1990 -1.9580 -2.4936
C -0.3527 -1.4352 1.2376
H 1.6054 -0.7640 -3.2366
C -0.9592 2.9077 1.2657
H -2.3223 -4.3339 -4.8437
H -1.2727 -1.0542 1.6783
N 1.1620 -1.6377 -3.4933
C 2.6209 -1.9717 0.7800
O -0.7647 1.1560 2.9142
H 0.8181 3.5777 2.3408
H -2.8947 3.8606 1.1928
C -0.9008 -2.7379 -2.8453
H -2.4025 -2.8935 0.1752
C -0.5279 1.5734 1.8074
H 1.0766 -0.2768 2.3663
N -0.9595 -3.2223 -4.1647
H 2.1889 -3.1071 -4.1597
H -0.0497 -2.2919 1.8455
C -2.2376 3.4322 1.9501
H -2.7777 2.6372 2.4586
C 0.7268 -0.3716 1.3391
O 1.4484 -0.7463 -0.9426
H 1.9124 -2.8015 0.7784
C -0.5670 -1.8640 -0.1887
C -1.7621 4.5317 2.8995
H -2.7124 -3.6505 -2.1528
H -1.0102 5.7727 1.3078
H 3.3657 -2.4283 -1.0568
C 1.8887 -0.6812 0.4145
C -1.6655 -2.6327 -0.5740
C -1.8466 -3.0702 -1.8775
O -2.3043 -3.4079 -4.5924
C 0.3565 -1.5296 -1.1740
O 0.2184 0.9038 0.9067
O 2.2694 -2.5763 -3.3633
H -2.5515 5.2338 3.1618
H -1.3845 4.0841 3.8207

Rotational constants (GHz): 0.386, 0.124, 0.111

### O=C[C@H]1SCO[C@]1(Cl)[N+](=O)[O-], C4H4ClNO4S

15
O=C[C@H]1SCO[C@]1(Cl)[N+](=O)[O-]
H 0.9743 -1.3802 -1.7282
C 0.3077 0.7297 -0.0898
Cl 1.1502 1.7301 -1.2556
O -0.1330 1.8379 1.9551
H -1.5870 0.2291 -1.0243
C -0.6610 -0.2538 -0.7266
H 0.3843 -0.5846 2.4316
C 0.6142 -0.9638 1.4397
C -0.0381 -0.9803 -1.9038
S -0.9533 -1.4417 0.6101
H 1.3108 -1.7939 1.4802
N -0.5099 1.7103 0.8086
O 1.2249 0.0569 0.6591
O -0.6268 -1.1528 -2.9373
O -1.4573 2.2570 0.2813

Rotational constants (GHz): 1.056, 0.885, 0.658

### N[C@H](S)CCc1ccccc1, C9H13NS

24
N[C@H](S)CCc1ccccc1
C 0.7596 1.6600 -0.5509
H 0.1087 -0.1134 -1.5731
C -0.9149 -2.3005 1.2271
H 0.7981 1.8340 1.5829
C 0.8713 1.0352 0.8429
C -2.2143 -1.8949 1.5083
N 2.1675 -0.0325 -1.6003
C 0.8910 0.6366 -1.6702
H -0.6777 -3.3537 1.1676
S 0.5658 1.5507 -3.2398
H -2.9908 -2.6291 1.6697
H 1.5387 2.4175 -0.6754
C -2.5085 -0.5371 1.5852
C 0.0841 -1.3538 1.0230
C -0.1986 0.0095 1.1003
H -0.2014 2.1667 -0.6522
C -1.5070 0.4047 1.3824
H 1.0945 -1.6677 0.7954
H 1.8513 0.5736 0.9502
H 2.2310 -0.7572 -2.3020
H 0.5948 0.4783 -4.0393
H -3.5155 -0.2133 1.8083
H 2.9137 0.6263 -1.7889
H -1.7412 1.4602 1.4487

Rotational constants (GHz): 1.774, 0.488, 0.479

### C=CCCC(=O)CC=C, C8H12O

21
C=CCCC(=O)CC=C
H 3.7970 1.6659 1.3867
C 1.3229 0.5266 1.1022
C -1.4819 -0.0602 -1.5609
H 4.7273 0.0930 1.6556
H -4.2077 -0.1757 -1.2253
H -0.0463 1.5236 -1.1999
C 2.6531 -0.1043 1.3555
H 1.4216 1.5980 0.9194
C -0.5450 0.7214 -0.6468
C -2.3298 -1.0352 -0.8042
C 0.5542 -0.1189 -0.0362
H 0.6765 0.4257 1.9823
H -4.2286 -1.6824 -0.1563
H -1.0985 1.2111 0.1586
C -3.6574 -0.9599 -0.7209
H -0.8785 -0.5947 -2.2960
H 2.6644 -1.1836 1.4304
H -1.8048 -1.8358 -0.2961
O 0.8009 -1.2398 -0.4214
C 3.7846 0.5870 1.4719
H -2.1240 0.6383 -2.0984

Rotational constants (GHz): 5.088, 0.638, 0.623